Computed conformers (isolated molecules, atoms numbered as in the SMILES, hydrogens last, from a machine-learned potential, ±0.4 kJ/mol)

CSCNC(=O)c1cccc(-c2ccccc2)c1:

conformer	shape	relative energy (kJ/mol)
1	C1-S2-C3-N4 -65°; S2-C3-N4-C5 103°; C3-N4-C5-O6 8°; N4-C5-C7-C8 -21°; C10-C11-C12-C13 39°	0.00
2	C1-S2-C3-N4 -65°; S2-C3-N4-C5 106°; C3-N4-C5-O6 8°; N4-C5-C7-C8 28°; C10-C11-C12-C13 -38°	0.79
3	C1-S2-C3-N4 65°; S2-C3-N4-C5 -105°; C3-N4-C5-O6 -9°; N4-C5-C7-C8 153°; C10-C11-C12-C13 -39°	0.85
4	C1-S2-C3-N4 -65°; S2-C3-N4-C5 102°; C3-N4-C5-O6 8°; N4-C5-C7-C8 22°; C10-C11-C12-C13 -143°	1.30
5	C1-S2-C3-N4 65°; S2-C3-N4-C5 -105°; C3-N4-C5-O6 -10°; N4-C5-C7-C8 155°; C10-C11-C12-C13 -140°	1.36

CSCNC(=O)c1cccc(C(=O)O)c1:

conformer	shape	relative energy (kJ/mol)
1	C1-S2-C3-N4 65°; S2-C3-N4-C5 -102°; C3-N4-C5-O6 -5°; N4-C5-C7-C8 -161°; C10-C11-C12-O13 180°	0.00
2	C1-S2-C3-N4 -66°; S2-C3-N4-C5 106°; C3-N4-C5-O6 7°; N4-C5-C7-C8 -159°; C10-C11-C12-O13 -180°	0.70
3	C1-S2-C3-N4 -66°; S2-C3-N4-C5 106°; C3-N4-C5-O6 8°; N4-C5-C7-C8 -156°; C10-C11-C12-O13 0°	1.58
4	C1-S2-C3-N4 66°; S2-C3-N4-C5 -102°; C3-N4-C5-O6 -7°; N4-C5-C7-C8 23°; C10-C11-C12-O13 0°	2.73
5	C1-S2-C3-N4 -67°; S2-C3-N4-C5 106°; C3-N4-C5-O6 8°; N4-C5-C7-C8 28°; C10-C11-C12-O13 0°	3.65

CSCNC(=O)c1cccc(C(C)C)c1:

conformer	shape	relative energy (kJ/mol)
1	C1-S2-C3-N4 -64°; S2-C3-N4-C5 102°; C3-N4-C5-O6 7°; N4-C5-C7-C8 -22°; C10-C11-C12-C13 65°	0.00
2	C1-S2-C3-N4 63°; S2-C3-N4-C5 -102°; C3-N4-C5-O6 -8°; N4-C5-C7-C8 -159°; C10-C11-C12-C13 121°	0.44
3	C1-S2-C3-N4 65°; S2-C3-N4-C5 -102°; C3-N4-C5-O6 -6°; N4-C5-C7-C8 21°; C10-C11-C12-C13 -91°	0.74
4	C1-S2-C3-N4 -66°; S2-C3-N4-C5 106°; C3-N4-C5-O6 8°; N4-C5-C7-C8 28°; C10-C11-C12-C13 65°	0.74
5	C1-S2-C3-N4 65°; S2-C3-N4-C5 -103°; C3-N4-C5-O6 -9°; N4-C5-C7-C8 157°; C10-C11-C12-C13 64°	1.25

CSCNC(=O)c1cccc(C(N)=O)c1:

conformer	shape	relative energy (kJ/mol)
1	C1-S2-C3-N4 -66°; S2-C3-N4-C5 103°; C3-N4-C5-O6 5°; N4-C5-C7-C8 163°; C10-C11-C12-N13 -17°	0.00
2	C1-S2-C3-N4 66°; S2-C3-N4-C5 -106°; C3-N4-C5-O6 -10°; N4-C5-C7-C8 -27°; C10-C11-C12-N13 -165°	0.02
3	C1-S2-C3-N4 -65°; S2-C3-N4-C5 105°; C3-N4-C5-O6 7°; N4-C5-C7-C8 -159°; C10-C11-C12-N13 -18°	0.06
4	C1-S2-C3-N4 -65°; S2-C3-N4-C5 105°; C3-N4-C5-O6 8°; N4-C5-C7-C8 22°; C10-C11-C12-N13 -167°	0.65
5	C1-S2-C3-N4 -66°; S2-C3-N4-C5 104°; C3-N4-C5-O6 9°; N4-C5-C7-C8 15°; C10-C11-C12-N13 -168°	0.70

CSCNC(=O)c1cccc(C2CC2)c1:

conformer	shape	relative energy (kJ/mol)
1	C1-S2-C3-N4 65°; S2-C3-N4-C5 -102°; C3-N4-C5-O6 -7°; N4-C5-C7-C8 21°; C10-C11-C12-C13 -146°	0.00
2	C1-S2-C3-N4 65°; S2-C3-N4-C5 -106°; C3-N4-C5-O6 -8°; N4-C5-C7-C8 -27°; C10-C11-C12-C13 -146°	0.74
3	C1-S2-C3-N4 65°; S2-C3-N4-C5 -105°; C3-N4-C5-O6 -8°; N4-C5-C7-C8 154°; C10-C11-C12-C13 -34°	2.37
4	C1-S2-C3-N4 65°; S2-C3-N4-C5 -103°; C3-N4-C5-O6 -7°; N4-C5-C7-C8 -161°; C10-C11-C12-C13 -57°	5.30
5	C1-S2-C3-N4 65°; S2-C3-N4-C5 -102°; C3-N4-C5-O6 -7°; N4-C5-C7-C8 -159°; C10-C11-C12-C13 132°	5.37

CSCNC(=O)c1cccc(CN)c1:

conformer	shape	relative energy (kJ/mol)
1	C1-S2-C3-N4 -65°; S2-C3-N4-C5 104°; C3-N4-C5-O6 9°; N4-C5-C7-C8 -160°; C10-C11-C12-N13 -150°	0.00
2	C1-S2-C3-N4 65°; S2-C3-N4-C5 -103°; C3-N4-C5-O6 -7°; N4-C5-C7-C8 -25°; C10-C11-C12-N13 -92°	2.08
3	C1-S2-C3-N4 -65°; S2-C3-N4-C5 104°; C3-N4-C5-O6 8°; N4-C5-C7-C8 27°; C10-C11-C12-N13 -89°	2.23
4	C1-S2-C3-N4 -65°; S2-C3-N4-C5 102°; C3-N4-C5-O6 7°; N4-C5-C7-C8 160°; C10-C11-C12-N13 -87°	2.51
5	C1-S2-C3-N4 64°; S2-C3-N4-C5 -103°; C3-N4-C5-O6 -8°; N4-C5-C7-C8 159°; C10-C11-C12-N13 -83°	3.38